Proton affinities (computed, gas phase, 298.15 K, machine-learned potential, ±2 kJ/mol)

CC(C)c1cc(C(F)(F)F)[nH]n1:

{"ion_formed": "CC(C)c1cc(C(F)(F)F)[nH][nH+]1", "atom": "N", "proton_affinity_kj_per_mol": 883}

CS(=O)(=O)c1ccc(O)c(CO)c1:

{"ion_formed": "CS(=O)(=[OH+])c1ccc(O)c(CO)c1", "atom": "O", "proton_affinity_kj_per_mol": 843}
{"ion_formed": "CS(=O)(=O)c1ccc(O)c(C[OH2+])c1", "atom": "O", "proton_affinity_kj_per_mol": 795}

N#CCC1CCC(CF)C1:

{"ion_formed": "[NH+]#CCC1CCC(CF)C1", "atom": "N", "proton_affinity_kj_per_mol": 815}

NCc1nc2ccc(C3CC3)cc2[nH]1:

{"ion_formed": "NCc1[nH]c2cc(C3CC3)ccc2[nH+]1", "atom": "N", "proton_affinity_kj_per_mol": 992}
{"ion_formed": "[NH3+]Cc1nc2ccc(C3CC3)cc2[nH]1", "atom": "N", "proton_affinity_kj_per_mol": 937}

CC(=O)c1nc(OC(F)(F)F)c(C)c(C(F)(F)C#N)n1:

{"ion_formed": "CC(=O)c1nc(OC(F)(F)F)c(C)c(C(F)(F)C#N)[nH+]1", "atom": "N", "proton_affinity_kj_per_mol": 871}
{"ion_formed": "CC(=O)c1nc(C(F)(F)C#N)c(C)c(OC(F)(F)F)[nH+]1", "atom": "N", "proton_affinity_kj_per_mol": 846}
{"ion_formed": "CC(=[OH+])c1nc(OC(F)(F)F)c(C)c(C(F)(F)C#N)n1", "atom": "O", "proton_affinity_kj_per_mol": 837}
{"ion_formed": "CC(=O)c1nc([OH+]C(F)(F)F)c(C)c(C(F)(F)C#N)n1", "atom": "O", "proton_affinity_kj_per_mol": 632}

C#CCC(C=C)SC#N:

{"ion_formed": "C#CCC(C=C)SC#[NH+]", "atom": "N", "proton_affinity_kj_per_mol": 818}
{"ion_formed": "C#CCC(C=C)[SH+]C#N", "atom": "S", "proton_affinity_kj_per_mol": 735}

O=CCNS(=O)(=O)CS:

{"ion_formed": "O=CCNS(=O)(=[OH+])CS", "atom": "O", "proton_affinity_kj_per_mol": 828}
{"ion_formed": "O=CCNS(=O)(=O)C[SH2+]", "atom": "S", "proton_affinity_kj_per_mol": 783}